## Calculated conformers (isolated molecules, atoms numbered as in the SMILES, hydrogens last, ±0.1 kcal/mol)

### N#Cc1ccc(/C(O)=C\C(=O)CO)cc1

conformer	shape	ΔE (kcal/mol)
1	C5-C6-C7-O8 -51°; C6-C7-O8-H18 -10°; C7-C9-C10-O11 2°; C9-C10-C12-O13 179°; C10-C12-O13-H22 -1°; hydrogen bond O13-H···O11 1.99 Å	0.00
2	C5-C6-C7-O8 -136°; C6-C7-O8-H18 -176°; C7-C9-C10-O11 -1°; C9-C10-C12-O13 -179°; C10-C12-O13-H22 1°; hydrogen bond O13-H···O11 1.99 Å	0.06
3	C5-C6-C7-O8 -90°; C6-C7-O8-H18 180°; C7-C9-C10-O11 0°; C9-C10-C12-O13 179°; C10-C12-O13-H22 1°; hydrogen bond O13-H···O11 2.00 Å	1.34
4	C5-C6-C7-O8 66°; C6-C7-O8-H18 -177°; C7-C9-C10-O11 178°; C9-C10-C12-O13 171°; C10-C12-O13-H22 6°; hydrogen bond O13-H···O11 1.96 Å	1.62
5	C5-C6-C7-O8 98°; C6-C7-O8-H18 -3°; C7-C9-C10-O11 -179°; C9-C10-C12-O13 -176°; C10-C12-O13-H22 -3°; hydrogen bond O13-H···O11 1.95 Å	2.12

### Clc1ccc(-c2ccc(C3CCC3)cc2)cc1

conformer	shape	ΔE (kcal/mol)
1	C4-C5-C6-C7 -141°; C8-C9-C10-C11 59°	0.00
2	C4-C5-C6-C7 -39°; C8-C9-C10-C11 22°	0.18
3	C4-C5-C6-C7 -38°; C8-C9-C10-C11 -82°	1.49

### CC(C)(C)[C@H]1C[C@]1(F)OCS(C)(=O)=O

conformer	shape	ΔE (kcal/mol)
1	C1-C2-C5-C6 -23°; C6-C7-O9-C10 -147°; C7-O9-C10-S11 117°; O9-C10-S11-C12 57°	0.00
2	C1-C2-C5-C6 90°; C6-C7-O9-C10 -134°; C7-O9-C10-S11 -80°; O9-C10-S11-C12 -40°	2.03
3	C1-C2-C5-C6 -22°; C6-C7-O9-C10 -148°; C7-O9-C10-S11 -129°; O9-C10-S11-C12 59°	2.14

### COCS(=O)(=O)c1nnnc2nc(C)nnc12

conformer	shape	ΔE (kcal/mol)
1	C1-O2-C3-S4 87°; O2-C3-S4-O5 -43°; C3-S4-C7-N8 11°	0.00
2	C1-O2-C3-S4 84°; O2-C3-S4-O5 -68°; C3-S4-C7-N8 -126°	0.01
3	C1-O2-C3-S4 -84°; O2-C3-S4-O5 -167°; C3-S4-C7-N8 -99°	1.23
4	C1-O2-C3-S4 -79°; O2-C3-S4-O5 -18°; C3-S4-C7-N8 0°	1.23
5	C1-O2-C3-S4 -91°; O2-C3-S4-O5 66°; C3-S4-C7-N8 1°	1.85

### C=Cc1c[nH]c2cc(-c3ccccc3)ccc12

conformer	shape	ΔE (kcal/mol)
1	C1-C2-C3-C4 176°; C7-C8-C9-C10 -38°	0.00
2	C1-C2-C3-C4 20°; C7-C8-C9-C10 -141°	0.78
3	C1-C2-C3-C4 4°; C7-C8-C9-C10 39°	0.83